**Computed effects of one substituent (gas phase, 298.15 K, from a machine-learned potential, ±0.02 eV)**

Bond dissociation enthalpy:

{"substituent": "diazomethyl", "molecule": "[N-]=[N+]=CCC(=O)OCBr", "product": "[N-]=[N+]=C[CH]C(=O)OCBr + [H]", "bond_dissociation_enthalpy_ev": 3.210}
{"substituent": "hydroxy", "molecule": "O=C(CO)OCBr", "product": "O=C([CH]O)OCBr + [H]", "bond_dissociation_enthalpy_ev": 3.644}
{"substituent": "4-pyridyl", "molecule": "O=C(Cc1ccncc1)OCBr", "product": "O=C([CH]c1ccncc1)OCBr + [H]", "bond_dissociation_enthalpy_ev": 3.711}
{"substituent": "methoxy", "molecule": "COCC(=O)OCBr", "product": "CO[CH]C(=O)OCBr + [H]", "bond_dissociation_enthalpy_ev": 3.750}
{"substituent": "cyclopropyl", "molecule": "O=C(CC1CC1)OCBr", "product": "O=C([CH]C1CC1)OCBr + [H]", "bond_dissociation_enthalpy_ev": 3.922}
{"substituent": "fluoro", "molecule": "O=C(CF)OCBr", "product": "O=C([CH]F)OCBr + [H]", "bond_dissociation_enthalpy_ev": 4.028}
{"substituent": "carbamoyl", "molecule": "NC(=O)CC(=O)OCBr", "product": "NC(=O)[CH]C(=O)OCBr + [H]", "bond_dissociation_enthalpy_ev": 4.033}
{"substituent": "ethyl", "molecule": "CCCC(=O)OCBr", "product": "CC[CH]C(=O)OCBr + [H]", "bond_dissociation_enthalpy_ev": 4.071}

Deprotonation enthalpy:

{"substituent": "carboxymethyl", "molecule": "CC(=O)CC(O)CC(=O)O", "product": "[CH2-]C(=O)CC(O)CC(=O)O", "deprotonation_enthalpy_ev": 14.793}
{"substituent": "methylsulfonyl", "molecule": "CC(=O)CC(O)S(C)(=O)=O", "product": "[CH2-]C(=O)CC(O)S(C)(=O)=O", "deprotonation_enthalpy_ev": 14.970}
{"substituent": "4-pyridyl", "molecule": "CC(=O)CC(O)c1ccncc1", "product": "[CH2-]C(=O)CC(O)c1ccncc1", "deprotonation_enthalpy_ev": 15.161}
{"substituent": "fluoro", "molecule": "CC(=O)CC(O)F", "product": "[CH2-]C(=O)CC(O)F", "deprotonation_enthalpy_ev": 15.182}
{"substituent": "formyl", "molecule": "CC(=O)CC(O)C=O", "product": "[CH2-]C(=O)CC(O)C=O", "deprotonation_enthalpy_ev": 15.184}
{"substituent": "difluoromethyl", "molecule": "CC(=O)CC(O)C(F)F", "product": "[CH2-]C(=O)CC(O)C(F)F", "deprotonation_enthalpy_ev": 15.210}
{"substituent": "4-methylphenyl", "molecule": "CC(=O)CC(O)c1ccc(C)cc1", "product": "[CH2-]C(=O)CC(O)c1ccc(C)cc1", "deprotonation_enthalpy_ev": 15.307}
{"substituent": "allyl", "molecule": "C=CCC(O)CC(C)=O", "product": "C=CCC(O)CC([CH2-])=O", "deprotonation_enthalpy_ev": 15.381}

Hydrolysis of the C(=O)-N bond with O:

{"substituent": "fluoro", "molecule": "O=C(NC(F)Br)c1ccccc1", "product": "NC(F)Br + O=C(O)c1ccccc1", "reaction_enthalpy_ev": -0.005}
{"substituent": "amino", "molecule": "NC(Br)NC(=O)c1ccccc1", "product": "NC(N)Br + O=C(O)c1ccccc1", "reaction_enthalpy_ev": 0.018}
{"substituent": "H", "molecule": "O=C(NCBr)c1ccccc1", "product": "NCBr + O=C(O)c1ccccc1", "reaction_enthalpy_ev": 0.028}
{"substituent": "bromo", "molecule": "O=C(NC(Br)Br)c1ccccc1", "product": "NC(Br)Br + O=C(O)c1ccccc1", "reaction_enthalpy_ev": 0.040}
{"substituent": "isopropyl", "molecule": "CC(C)C(Br)NC(=O)c1ccccc1", "product": "CC(C)C(N)Br + O=C(O)c1ccccc1", "reaction_enthalpy_ev": 0.060}
{"substituent": "methoxycarbonyl", "molecule": "COC(=O)C(Br)NC(=O)c1ccccc1", "product": "COC(=O)C(N)Br + O=C(O)c1ccccc1", "reaction_enthalpy_ev": 0.061}
{"substituent": "phenyl", "molecule": "O=C(NC(Br)c1ccccc1)c1ccccc1", "product": "NC(Br)c1ccccc1 + O=C(O)c1ccccc1", "reaction_enthalpy_ev": 0.065}
{"substituent": "hydroxymethyl", "molecule": "O=C(NC(Br)CO)c1ccccc1", "product": "NC(Br)CO + O=C(O)c1ccccc1", "reaction_enthalpy_ev": 0.106}